Calculated bond dissociation enthalpies of CCOB(O)O (gas phase, 298.15 K, from a machine-learned potential, ±0.018 eV):

| bond | radicals formed | bond dissociation enthalpy (eV) |
| --- | --- | --- |
| C-C | [CH3] (methyl radical) + [CH2]OB(O)O | 3.848 |
| C-O | [CH2]C (ethyl radical) + [O]B(O)O | 4.200 |
| B-O | CC[O] + O[B]O | 5.896 |
| B-O | CCO[B]O + [OH] (hydroxyl radical) | 6.476 |
| C-H | [CH2]COB(O)O + [H] (hydrogen atom) | 4.449 |
| C-H | C[CH]OB(O)O + [H] (hydrogen atom) | 4.179 |
| O-H | CCOB([O])O + [H] (hydrogen atom) | 5.197 |